**Electron affinities of radicals (computed, isolated molecules, 298.15 K, machine-learned potential, ±0.02 eV)**

| radical | anion | electron affinity (eV) |
| --- | --- | --- |
| [O]Cc1ccc(C2CC2)nn1 | [O-]Cc1ccc(C2CC2)nn1 | 2.367 |
| [O]Cc1ccc(Cc2ccccc2)nn1 | [O-]Cc1ccc(Cc2ccccc2)nn1 | 2.432 |